**Conformers, calculated (isolated molecules, atoms numbered as in the SMILES, hydrogens last, ±0.4 kJ/mol)**

CP(C)c1cc[nH]c1S(N)(=O)=O

conformer,shape,energy above the lowest (kJ/mol)
1,C1-P2-C4-C5 -92°; N7-C8-S9-N10 -119°; C8-S9-N10-H22 64°,0.00
2,C1-P2-C4-C5 -93°; N7-C8-S9-N10 -107°; C8-S9-N10-H22 135°,8.09
3,C1-P2-C4-C5 -113°; N7-C8-S9-N10 -101°; C8-S9-N10-H22 114°,16.71

Cc1ccc(NO)cc1C(N)=O

conformer,shape,energy above the lowest (kJ/mol)
1,C4-C5-N6-O7 157°; C5-N6-O7-H19 123°; C8-C9-C10-N11 37°; C9-C10-N11-H21 173°,0.00
2,C4-C5-N6-O7 30°; C5-N6-O7-H19 -124°; C8-C9-C10-N11 146°; C9-C10-N11-H21 -16°,5.75
3,C4-C5-N6-O7 -156°; C5-N6-O7-H19 -119°; C8-C9-C10-N11 -141°; C9-C10-N11-H21 16°,6.79
4,C4-C5-N6-O7 -32°; C5-N6-O7-H19 -54°; C8-C9-C10-N11 -148°; C9-C10-N11-H21 170°,16.69

C#C[C@H](O)C(=O)OCCl

conformer,shape,energy above the lowest (kJ/mol)
1,C2-C3-O4-H12 -88°; C2-C3-C5-O6 104°; C3-C5-O7-C8 174°; C5-O7-C8-Cl9 -83°; hydrogen bond O4-H···O6 2.21 Å,0.00
2,C2-C3-O4-H12 -57°; C2-C3-C5-O6 -96°; C3-C5-O7-C8 -176°; C5-O7-C8-Cl9 84°,6.58
3,C2-C3-O4-H12 -89°; C2-C3-C5-O6 102°; C3-C5-O7-C8 177°; C5-O7-C8-Cl9 174°; hydrogen bond O4-H···O6 2.20 Å,6.68
4,C2-C3-O4-H12 -61°; C2-C3-C5-O6 -95°; C3-C5-O7-C8 -179°; C5-O7-C8-Cl9 -176°,12.49
5,C2-C3-O4-H12 -42°; C2-C3-C5-O6 -16°; C3-C5-O7-C8 175°; C5-O7-C8-Cl9 -84°,16.98

CC(=O)N[C@H]1C=C1S

conformer,shape,energy above the lowest (kJ/mol)
1,C1-C2-N4-C5 -175°; C2-N4-C5-C6 -125°; C6-C7-S8-H15 170°,0.00
2,C1-C2-N4-C5 -178°; C2-N4-C5-C6 158°; C6-C7-S8-H15 3°,11.65
3,C1-C2-N4-C5 -9°; C2-N4-C5-C6 -161°; C6-C7-S8-H15 -177°,16.79
4,C1-C2-N4-C5 -3°; C2-N4-C5-C6 -150°; C6-C7-S8-H15 3°,17.21

C=CCCCCCC(=O)OC

conformer,shape,energy above the lowest (kJ/mol)
1,C1-C2-C3-C4 115°; C2-C3-C4-C5 -178°; C3-C4-C5-C6 66°; C4-C5-C6-C7 61°; C5-C6-C7-C8 -82°,0.00
2,C1-C2-C3-C4 112°; C2-C3-C4-C5 -70°; C3-C4-C5-C6 -76°; C4-C5-C6-C7 167°; C5-C6-C7-C8 -70°,0.25
3,C1-C2-C3-C4 -119°; C2-C3-C4-C5 -176°; C3-C4-C5-C6 -66°; C4-C5-C6-C7 -178°; C5-C6-C7-C8 -70°,2.08
4,C1-C2-C3-C4 1°; C2-C3-C4-C5 180°; C3-C4-C5-C6 -180°; C4-C5-C6-C7 180°; C5-C6-C7-C8 180°,2.13
5,C1-C2-C3-C4 -120°; C2-C3-C4-C5 64°; C3-C4-C5-C6 176°; C4-C5-C6-C7 63°; C5-C6-C7-C8 64°,2.98

CS[C@H]1C[C@@H](Br)OC1=O

conformer,shape,energy above the lowest (kJ/mol)
1,C1-S2-C3-C4 176°,0.00
2,C1-S2-C3-C4 173°,6.94
3,C1-S2-C3-C4 -70°,7.69
4,C1-S2-C3-C4 76°,11.64
5,C1-S2-C3-C4 65°,13.77